Reaction thermochemistry, calculated (isolated molecules, 298.15 K, machine-learned potential, ±0.8 kcal/mol)

reaction,reaction enthalpy (kcal/mol)
CS(=O)(=O)c1cc([N+](=O)[O-])ncc1O + O -> CS(=O)(=O)c1ccncc1O + O[N+](=O)[O-],27.2
CS(=O)(=O)c1ccnc([N+](=O)[O-])c1O + O -> CS(=O)(=O)c1ccncc1O + O[N+](=O)[O-],25.7
CS(=O)(=O)c1cc([N+](=O)[O-])ncc1S + O -> CS(=O)(=O)c1ccncc1S + O[N+](=O)[O-],26.3
CS(=O)(=O)c1c(S)cncc1[N+](=O)[O-] + O -> CS(=O)(=O)c1ccncc1S + O[N+](=O)[O-],18.2
CS(=O)(=O)c1cnccc1S(=O)(=O)CCl + Cl -> CS(=O)(=O)c1ccncc1S(C)(=O)=O + ClCl,22.8
CS(=O)(=O)c1ccncc1S(=O)(=O)CCl + Cl -> CS(=O)(=O)c1ccncc1S(C)(=O)=O + ClCl,22.9